Calculated vibrations of CSCC(=O)O/N=C/c1ccncc1, C9H10N2O2S (gas phase, harmonic)

Harmonic vibrations (cm^-1): 18, 29, 56, 61, 94, 103, 145, 171, 198, 232, 272, 292, 332, 381, 420, 476, 542, 607, 640, 676, 715, 742, 751, 805, 830, 842, 890, 893, 967, 972, 982, 988, 989, 1006, 1009, 1019, 1089, 1105, 1129, 1231, 1243, 1246, 1262, 1286, 1359, 1365, 1374, 1442, 1457, 1474, 1492, 1531, 1599, 1647, 1672, 1832, 3049, 3084, 3130, 3142, 3154, 3155, 3176, 3183, 3195, 3216
Zero-point energy: 113.6 kcal/mol
Entropy at 298.15 K (vibrations below 60 cm^-1 counted as 60): 502.9 J/(mol K)
Rotational constants (GHz): 1.920, 0.205, 0.198